## Effects of one substituent, computed (isolated molecules, 298.15 K, ±0.02 eV)

### Bond dissociation enthalpy

substituent: molecule; product; bond dissociation enthalpy (eV)
ethyl: CCCC(N)(O)c1ccc(C)cc1; CCCC([NH])(O)c1ccc(C)cc1 + [H]; 4.437
isopropyl: Cc1ccc(C(N)(O)CC(C)C)cc1; Cc1ccc(C([NH])(O)CC(C)C)cc1 + [H]; 4.426
cyclobutyl: Cc1ccc(C(N)(O)CC2CCC2)cc1; Cc1ccc(C([NH])(O)CC2CCC2)cc1 + [H]; 4.456
4-aminophenyl: Cc1ccc(C(N)(O)Cc2ccc(N)cc2)cc1; Cc1ccc(C([NH])(O)Cc2ccc(N)cc2)cc1 + [H]; 4.473
carbamoyl: Cc1ccc(C(N)(O)CC(N)=O)cc1; Cc1ccc(C([NH])(O)CC(N)=O)cc1 + [H]; 4.457
H: Cc1ccc(C(C)(N)O)cc1; Cc1ccc(C(C)([NH])O)cc1 + [H]; 4.464

### Deprotonation enthalpy

substituent: molecule; product; deprotonation enthalpy (eV)
ethynyl: C#CBCC#N; C#CB[CH-]C#N; 14.196
H: BCC#N; B[CH-]C#N; 14.350
2-hydroxyethyl: N#CCBCCO; N#C[CH-]BCCO; 14.325
vinyl: C=CBCC#N; C=CB[CH-]C#N; 14.470
oxiranyl: N#CCBC1CO1; N#C[CH-]BC1CO1; 14.300
propargyl: C#CCBCC#N; C#CCB[CH-]C#N; 14.295
aminomethyl: N#CCBCN; N#C[CH-]BCN; 14.512

### Exchange of chlorine for hydroxyl with O

substituent: molecule; product; reaction enthalpy (eV)
vinyl: C=CCC(Cl)CCO; C=CCC(O)CCO + Cl; 0.212
hydroxy: OCCC(Cl)CO; OCCC(O)CO + Cl; 0.185
isopropyl: CC(C)CC(Cl)CCO; CC(C)CC(O)CCO + Cl; 0.172
H: CC(Cl)CCO; CC(O)CCO + Cl; 0.194
dimethylamino: CN(C)CC(Cl)CCO; CN(C)CC(O)CCO + Cl; 0.175
methoxymethyl: COCCC(Cl)CCO; COCCC(O)CCO + Cl; 0.129
4-chlorophenyl: OCCC(Cl)Cc1ccc(Cl)cc1; OCCC(O)Cc1ccc(Cl)cc1 + Cl; 0.171
2-thienyl: OCCC(Cl)Cc1cccs1; OCCC(O)Cc1cccs1 + Cl; 0.120